## Reaction thermochemistry (calculated, isolated molecules, 298.15 K, machine-learned potential, ±0.6 kcal/mol)

reaction: reaction enthalpy (kcal/mol)
CSCC(O)Cc1ccccc1 + O[N+](=O)[O-] ⇌ CSCC(O)Cc1ccc([N+](=O)[O-])cc1 + O: -30.6
CSCC(O)Cc1ccccc1 + OO ⇌ CS(=O)CC(O)Cc1ccccc1 + O: -53.7
CSCC(O)Cc1ccccc1 + ClCl ⇌ CSCC(O)Cc1ccccc1Cl + Cl: -29.9
CSCC(O)Cc1ccccc1 + O[N+](=O)[O-] ⇌ CSCC(O)Cc1cccc([N+](=O)[O-])c1 + O: -30.7
CSCC(O)Cc1ccccc1 ⇌ CSCC=Cc1ccccc1 + O: 9.5
CSCC(O)Cc1ccccc1 ⇌ CSC=CCc1ccccc1 + O: 12.1
CSCC(O)Cc1ccccc1 ⇌ CSCC(=O)Cc1ccccc1 + [H][H]: 16.0
CSCC(O)Cc1ccccc1 + ClCl ⇌ CSCC(O)C(Cl)c1ccccc1 + Cl: -29.4
N#CCC(O)CBr + ClCl ⇌ N#CCC(O)(Cl)CBr + Cl: -30.9
N#CCC(O)CBr + ClCl ⇌ N#CC(Cl)C(O)CBr + Cl: -22.2
N#CCC(O)CBr + N ⇌ N#CCC(O)CN + Br: 2.7
N#CCC(O)CBr ⇌ N#CCC(=O)CBr + [H][H]: 20.5
N#CCC(O)CBr ⇌ N#CC=CCBr + O: 11.8
N#CCC(O)CBr + O ⇌ NC(=O)CC(O)CBr: -19.9
N#CCC(O)CBr + C ⇌ CCC#N + OCCBr: 5.6
N#CCC(O)CBr ⇌ C=C(O)CC#N + Br: 13.3
N#CCC(O)CC(=O)O ⇌ N#CC=CCC(=O)O + O: 13.0
N#CCC(O)CC(=O)O + C ⇌ CCC(O)CC#N + O=CO: 10.9
N#CCC(O)CC(=O)O + C ⇌ CC(=O)O + CC(O)CC#N: 3.5
N#CCC(O)CC(=O)O + O ⇌ NC(=O)CC(O)CC(=O)O: -18.9
N#CCC(O)CC(=O)O ⇌ N#CCC=CC(=O)O + O: 13.3
N#CCC(O)CC(=O)O ⇌ CC(O)CC#N + O=C=O: -5.6
N#CCC(O)CC(=O)O + ClCl ⇌ N#CCC(O)C(Cl)C(=O)O + Cl: -22.4
N#CCC(O)CC(=O)O + ClCl ⇌ N#CCC(O)(Cl)CC(=O)O + Cl: -32.2
N#CCC(O)CC(F)(F)F + O ⇌ NC(=O)CC(O)CC(F)(F)F: -20.4
N#CCC(O)CC(F)(F)F + C ⇌ CC#N + CC(O)CC(F)(F)F: 0.4
N#CCC(O)CC(F)(F)F + ClCl ⇌ N#CCC(O)C(Cl)C(F)(F)F + Cl: -23.6
N#CCC(O)CC(F)(F)F + C ⇌ CCC(O)CC#N + FC(F)F: 7.6
N#CCC(O)CC(F)(F)F ⇌ N#CCC=CC(F)(F)F + O: 13.9
N#CCC(O)CC(F)(F)F ⇌ N#CCC(=O)CC(F)(F)F + [H][H]: 20.3
N#CCC(O)CC(F)(F)F + ClCl ⇌ N#CC(Cl)C(O)CC(F)(F)F + Cl: -22.7
N#CCC(O)CC(F)(F)F ⇌ N#CC=CCC(F)(F)F + O: 10.5
N#CCC(O)CC(N)=O + C ⇌ CCC(O)CC#N + NC=O: 11.5
N#CCC(O)CC(N)=O + O ⇌ N + N#CCC(O)CC(=O)O: 2.2
N#CCC(O)CC(N)=O + C ⇌ CCC(N)=O + N#CCCO: 10.1
N#CCC(O)CC(N)=O ⇌ N#CCC(=O)CC(N)=O + [H][H]: 20.6
N#CCC(O)CC(N)=O + O ⇌ NC(=O)CC(O)CC(N)=O: -19.0
N#CCC(O)CC(N)=O ⇌ N#CCC=CC(N)=O + O: 13.8
N#CCC(O)CC(N)=O + ClCl ⇌ N#CC(Cl)C(O)CC(N)=O + Cl: -23.1
N#CCC(O)CC(N)=O ⇌ N#CC=CCC(N)=O + O: 13.4
N#CCC(O)CC1CC1 ⇌ N#CCC(=O)CC1CC1 + [H][H]: 17.4
N#CCC(O)CC1CC1 + ClCl ⇌ N#CCC(O)CC1CC1Cl + Cl: -27.4
N#CCC(O)CC1CC1 + C ⇌ CCC1CC1 + N#CCCO: 7.6
N#CCC(O)CC1CC1 ⇌ N#CCC=CC1CC1 + O: 11.8
N#CCC(O)CC1CC1 + O ⇌ NC(=O)CC(O)CC1CC1: -18.8
N#CCC(O)CC1CC1 + [H][H] ⇌ CC(C)CC(O)CC#N: -37.2
N#CCC(O)CC1CC1 ⇌ N#CC=CCC1CC1 + O: 10.4
N#CCC(O)CC1CC1 + C ⇌ CC#N + CC(O)CC1CC1: 2.0
N#CCC(O)CCO ⇌ N#CCC(O)CC=O + [H][H]: 17.5
N#CCC(O)CCO ⇌ C=CC(O)CC#N + O: 12.2
N#CCC(O)CCO + ClCl ⇌ N#CC(Cl)C(O)CCO + Cl: -22.9
N#CCC(O)CCO + ClCl ⇌ N#CCC(O)(Cl)CCO + Cl: -33.9
N#CCC(O)CCO + C ⇌ CC#N + CC(O)CCO: 2.8
N#CCC(O)CCO + C ⇌ CCC#N + OCCCO: 7.8
N#CCC(O)CCO + O ⇌ NC(=O)CC(O)CCO: -19.6
N#CCC(O)CCO ⇌ N#CC=CCCO + O: 12.0
N#CCC(O)CCl ⇌ N#CCC(=O)CCl + [H][H]: 21.0
N#CCC(O)CCl + O ⇌ N#CCC(O)CO + Cl: 4.6
N#CCC(O)CCl + C ⇌ CC(O)CC#N + CCl: 3.6
N#CCC(O)CCl ⇌ N#CCC=CCl + O: 13.5
N#CCC(O)CCl + ClCl ⇌ N#CCC(O)C(Cl)Cl + Cl: -25.6
N#CCC(O)CCl + O ⇌ NC(=O)CC(O)CCl: -20.2
N#CCC(O)CCl ⇌ C=C(O)CC#N + Cl: 11.0
N#CCC(O)CCl ⇌ N#CC=CCCl + O: 12.3
N#CCC(O)CF + O ⇌ NC(=O)CC(O)CF: -20.3
N#CCC(O)CF + ClCl ⇌ N#CCC(O)C(F)Cl + Cl: -29.8
N#CCC(O)CF ⇌ N#CCC(=O)CF + [H][H]: 20.5
N#CCC(O)CF + C ⇌ CCF + N#CCCO: 5.1
N#CCC(O)CF ⇌ N#CCC=CF + O: 12.0
N#CCC(O)CF ⇌ N#CC=CCF + O: 11.3
N#CCC(O)CF + C ⇌ CC(O)CC#N + CF: 4.2
N#CCC(O)CF + ClCl ⇌ N#CC(Cl)C(O)CF + Cl: -22.6
N#CCC(O)COS(=O)(=O)O + C ⇌ CCC#N + O=S(=O)(O)OCCO: 5.5
N#CCC(O)COS(=O)(=O)O ⇌ N#CC=CCOS(=O)(=O)O + O: 14.9
N#CCC(O)COS(=O)(=O)O + ClCl ⇌ N#CC(Cl)C(O)COS(=O)(=O)O + Cl: -19.4
N#CCC(O)COS(=O)(=O)O ⇌ N#CCC(=O)COS(=O)(=O)O + [H][H]: 21.5
N#CCC(O)COS(=O)(=O)O + O ⇌ N#CCC(O)CO + O=S(=O)(O)O: 6.9
N#CCC(O)COS(=O)(=O)O + C ⇌ CCOS(=O)(=O)O + N#CCCO: 8.7
N#CCC(O)COS(=O)(=O)O ⇌ N#CCC=COS(=O)(=O)O + O: 15.1
N#CCC(O)COS(=O)(=O)O + O ⇌ NC(=O)CC(O)COS(=O)(=O)O: -21.7
NC(=O)CC(O)CBr + C ⇌ CCC(N)=O + OCCBr: 8.8
NC(=O)CC(O)CBr ⇌ NC(=O)CC(=O)CBr + [H][H]: 20.0
NC(=O)CC(O)CBr ⇌ NC(=O)C=CCBr + O: 13.9
NC(=O)CC(O)CBr ⇌ NC(=O)CC=CBr + O: 15.2
NC(=O)CC(O)CBr + ClCl ⇌ NC(=O)CC(O)C(Cl)Br + Cl: -25.1
NC(=O)CC(O)CBr ⇌ C=C(O)CC(N)=O + Br: 13.0
NC(=O)CC(O)CBr + C ⇌ CC(N)=O + CC(O)CBr: 4.5
NC(=O)CC(O)CBr + Cl ⇌ NC(=O)CC(O)CCl + Br: 2.0
NC(=O)CC(O)CC(=O)OO + O ⇌ N + O=C(O)CC(O)CC(=O)OO: 2.5
NC(=O)CC(O)CC(=O)OO + CSC ⇌ NC(=O)CC(O)CC(=O)O + CS(C)=O: -48.1
NC(=O)CC(O)CC(=O)OO + C ⇌ CCC(N)=O + O=C(CCO)OO: 8.9
NC(=O)CC(O)CC(=O)OO + ClCl ⇌ NC(=O)CC(O)(Cl)CC(=O)OO + Cl: -33.5
NC(=O)CC(O)CC(=O)OO + [H][H] ⇌ NC(=O)CC(O)CC(=O)O + O: -78.6
NC(=O)CC(O)CC(=O)OO ⇌ NC(=O)CC(=O)CC(=O)OO + [H][H]: 20.3
NC(=O)CC(O)CC(=O)OO ⇌ NC(=O)C=CCC(=O)OO + O: 15.3
NC(=O)CC(O)CC(=O)OO + C ⇌ CCC(O)CC(=O)OO + NC=O: 10.3